Geometry and vibrations (computed, gas phase, Å, at the energy minimum)

O[C@@H]1CSCS1, C3H6OS2

12
C3H6OS2
H 1.19 -1.20 -0.68
S -0.33 1.36 -0.89
O -2.03 -0.55 -0.01
H 1.94 1.40 -0.07
S 0.78 -0.10 1.42
H -0.98 -0.79 -1.70
C 0.96 1.38 0.40
C -0.82 -0.39 -0.70
H 0.83 2.25 1.03
H -1.91 -0.16 0.86
H 0.02 -2.08 0.34
C 0.34 -1.10 -0.01

Vibrational wavenumbers, cm⁻¹: 97, 185, 337, 381, 405, 440, 598, 679, 712, 755, 765, 866, 893, 982, 1072, 1108, 1178, 1202, 1219, 1260, 1303, 1428, 1460, 1474, 3062, 3073, 3112, 3136, 3143, 3774
Zero-point energy: 239.8 kJ/mol
Entropy at 298.15 K (vibrations below 60 cm^-1 counted as 60): 335.0 J/(mol K)
Rotational constants (GHz): 3.136, 2.526, 1.693

C[Si](C)(C)[C@@H]1N[C@@H]2SCCC[C@@H]2[C@@H]1OCc1cncnn1, C14H24N4OSSi

45
C14H24N4OSSi
H 4.74 -0.03 0.63
C 1.71 0.52 -0.15
C 1.44 -2.15 1.43
S -0.26 3.25 2.02
C 3.00 -2.06 -1.23
C -2.09 1.18 2.10
H -0.64 -0.28 1.50
H -1.65 2.51 3.76
H -5.39 1.12 -2.35
H 2.40 1.05 -0.82
C -1.35 0.39 1.02
N -2.24 0.68 -2.97
Si 2.52 -1.12 0.32
O -0.06 -0.88 -1.11
H 0.69 2.98 -0.07
H 2.26 1.84 1.37
H 2.12 -2.38 -1.78
H 0.53 -2.46 0.93
H -0.40 1.31 3.43
C -1.13 1.97 2.97
H 3.62 -1.45 -1.89
H -0.76 -2.17 -2.48
N -3.44 1.26 -2.95
H -2.81 1.87 1.64
N -4.38 -0.58 -1.74
H 4.64 -1.54 1.54
H -3.06 -2.10 -1.28
C -2.09 -0.50 -2.37
C 4.08 -0.65 1.25
C -0.63 1.28 0.01
H 1.17 -1.59 2.32
C -4.43 0.62 -2.35
H -0.13 -0.66 -3.17
C -0.71 -1.09 -2.35
H -2.06 -0.24 0.49
H 3.58 -2.95 -0.97
C -3.18 -1.14 -1.76
N 1.44 1.33 1.06
C 0.37 2.24 0.68
H -2.65 0.49 2.73
C 0.34 0.47 -0.88
H 1.98 -3.04 1.76
H 3.84 -0.09 2.15
H -1.35 1.84 -0.58
H 0.42 0.96 -1.85

Vibrational wavenumbers, cm⁻¹: 4, 34, 41, 49, 58, 75, 91, 112, 130, 137, 161, 171, 175, 186, 189, 205, 215, 224, 247, 273, 300, 322, 335, 354, 379, 383, 397, 447, 451, 514, 555, 610, 621, 640, 665, 672, 680, 694, 699, 704, 753, 768, 771, 791, 793, 826, 845, 860, 863, 864, 874, 886, 912, 939, 946, 968, 1001, 1005, 1008, 1032, 1036, 1050, 1070, 1083, 1095, 1100, 1134, 1148, 1152, 1158, 1199, 1216, 1237, 1256, 1270, 1278, 1282, 1286, 1289, 1295, 1305, 1311, 1323, 1331, 1351, 1355, 1384, 1395, 1407, 1413, 1414, 1428, 1447, 1456, 1464, 1464, 1467, 1469, 1474, 1482, 1484, 1490, 1493, 1562, 1614, 2930, 2949, 3022, 3026, 3026, 3029, 3034, 3039, 3052, 3060, 3070, 3075, 3102, 3103, 3104, 3106, 3107, 3108, 3112, 3121, 3130, 3168, 3211, 3537
Zero-point energy: 984.2 kJ/mol
Entropy at 298.15 K (vibrations below 60 cm^-1 counted as 60): 655.2 J/(mol K)
Rotational constants (GHz): 0.338, 0.216, 0.155

C[Si](C)(C)[C@@H]1N[C@@H]2SCCC[C@@H]2[C@H]1OCc1cncnn1, C14H24N4OSSi

45
C14H24N4OSSi
H 3.52 -1.09 2.42
C -0.49 1.37 -0.80
C -0.23 -0.01 -0.19
C -0.55 -4.49 -4.41
H -0.48 5.41 -0.32
O -0.03 -1.03 -1.16
C -1.24 -1.50 -1.71
C 0.49 -2.28 2.28
H -1.92 3.69 -1.39
H 1.83 -0.45 0.01
C 1.11 0.15 0.59
C -0.02 0.52 3.41
C 0.91 2.00 -0.78
N -1.98 -3.07 -3.36
C -1.51 2.13 0.05
H -1.89 -1.89 -0.93
N -1.79 -4.05 -4.24
S 1.00 3.77 -1.08
C 2.85 -0.46 3.01
H 2.90 -0.81 4.05
H -0.03 0.14 4.43
H -0.54 -2.33 1.92
H 0.51 -2.74 3.27
Si 1.11 -0.53 2.35
H 3.24 0.56 2.98
H 1.50 1.57 -1.59
H -1.79 -0.70 -2.22
H -2.47 4.05 0.25
H -0.86 1.29 -1.83
H 0.30 1.56 3.45
C -0.37 4.36 -0.07
N 0.56 -4.05 -3.79
H 1.20 -2.68 -2.38
C 0.35 -3.08 -2.92
H -2.47 1.62 -0.04
H -0.11 4.31 0.99
H -1.23 2.07 1.10
H -1.05 0.50 3.04
C -1.66 3.60 -0.33
H 1.13 2.10 1.24
H -1.07 -0.31 0.45
C -0.94 -2.59 -2.70
H -0.43 -5.28 -5.13
N 1.52 1.56 0.48
H 1.11 -2.89 1.62

Vibrational wavenumbers, cm⁻¹: 12, 19, 29, 36, 54, 73, 88, 113, 135, 140, 151, 164, 168, 178, 187, 188, 206, 213, 221, 237, 283, 311, 337, 356, 362, 380, 421, 440, 464, 488, 550, 593, 632, 638, 642, 675, 678, 695, 702, 706, 755, 767, 778, 778, 804, 852, 854, 863, 863, 873, 879, 901, 922, 942, 952, 1001, 1006, 1021, 1029, 1048, 1051, 1064, 1078, 1085, 1087, 1098, 1128, 1137, 1144, 1158, 1202, 1210, 1220, 1250, 1260, 1267, 1278, 1289, 1291, 1297, 1303, 1306, 1310, 1327, 1346, 1358, 1370, 1382, 1397, 1407, 1440, 1447, 1454, 1457, 1458, 1460, 1469, 1474, 1475, 1480, 1486, 1498, 1510, 1564, 1612, 2971, 2996, 3001, 3009, 3022, 3026, 3029, 3031, 3034, 3038, 3042, 3056, 3070, 3081, 3101, 3104, 3106, 3108, 3111, 3112, 3116, 3209, 3212, 3486
Zero-point energy: 982.8 kJ/mol
Entropy at 298.15 K (vibrations below 60 cm^-1 counted as 60): 663.0 J/(mol K)
Rotational constants (GHz): 0.332, 0.155, 0.122

C[Si](C)(C)[C@@H]1N[C@@H]2SCCC[C@H]2[C@@H]1OCc1cncnn1, C14H24N4OSSi

45
C14H24N4OSSi
H 3.47 0.23 0.05
N -3.29 -0.57 3.17
C 1.47 0.31 0.70
H -3.05 0.19 -0.09
C -2.75 -0.41 1.97
C -3.50 0.06 0.89
H -1.40 2.03 1.75
H 0.73 2.08 -1.91
C -1.29 -0.76 1.86
N 2.54 0.21 -0.35
H 0.39 -0.34 -1.70
H 2.76 -1.90 -0.64
C 0.51 -0.85 0.36
O -0.87 -0.56 0.53
C -0.44 2.52 1.90
H 1.99 4.24 0.66
H -0.87 1.73 -1.25
H -0.07 2.26 2.90
H -1.16 -1.81 2.15
H 0.31 -1.92 -3.72
C 0.03 2.34 -1.12
N -4.78 0.36 1.04
H -0.73 -0.14 2.57
H -0.74 -2.57 -1.58
H -0.61 3.59 1.88
N -4.58 -0.27 3.33
H 0.75 -1.74 0.97
C 0.80 -2.67 -3.10
H 0.49 -3.65 -3.46
H 2.75 3.07 1.74
S 2.96 -0.92 -2.79
C 2.28 3.19 0.76
H -0.25 3.39 -1.25
C 2.31 -1.01 -1.11
H -6.29 0.40 2.45
C 0.35 -2.49 -1.64
H 1.90 0.15 1.69
C 2.31 -2.55 -3.27
C 0.81 -1.16 -1.10
Si 0.79 2.08 0.56
H 0.77 -3.30 -1.03
H 3.03 2.98 -0.01
H 2.83 -3.31 -2.69
H 2.59 -2.68 -4.32
C -5.25 0.17 2.28

Vibrational wavenumbers, cm⁻¹: 17, 26, 32, 49, 59, 84, 106, 124, 150, 159, 160, 179, 186, 196, 197, 206, 212, 224, 226, 247, 269, 299, 314, 353, 368, 379, 416, 434, 444, 520, 538, 558, 604, 630, 640, 667, 679, 682, 692, 698, 706, 763, 770, 778, 818, 829, 850, 852, 861, 866, 873, 885, 910, 922, 962, 994, 1002, 1006, 1046, 1050, 1052, 1068, 1086, 1091, 1109, 1122, 1137, 1149, 1166, 1177, 1192, 1210, 1229, 1247, 1255, 1260, 1280, 1282, 1289, 1290, 1303, 1310, 1320, 1341, 1346, 1367, 1369, 1382, 1399, 1422, 1428, 1446, 1451, 1458, 1462, 1466, 1469, 1469, 1475, 1482, 1484, 1498, 1511, 1563, 1612, 2936, 2975, 3000, 3007, 3012, 3025, 3025, 3026, 3033, 3034, 3047, 3056, 3078, 3085, 3099, 3103, 3107, 3110, 3118, 3120, 3120, 3207, 3211, 3556
Zero-point energy: 983.2 kJ/mol
Entropy at 298.15 K (vibrations below 60 cm^-1 counted as 60): 653.9 J/(mol K)
Rotational constants (GHz): 0.412, 0.159, 0.129